**Computed isomers (gas phase, 298.15 K)**

C16H31NO (±0.3 kcal/mol):

| isomer | enthalpy above the lowest of these (kcal/mol) |
| --- | --- |
| CC(C)(CCCO)[C@H]1CCC[C@H]2CNCC[C@H]2C1 | 0.0 |
| CC(C)(CCCO)[C@H]1CCC[C@@H]2CNCC[C@@H]2C1 | 0.7 |
| CC(C)(CCCO)[C@H]1CCC[C@H]2CNCC[C@@H]2C1 | 0.8 |
| CC(C)(CCCO)[C@H]1CCC[C@@H]2CNCC[C@H]2C1 | 3.5 |

C4H6FNOS (±0.18 kcal/mol):

| isomer | enthalpy above the lowest of these (kcal/mol) |
| --- | --- |
| C[S@](=O)[C@H](F)CC#N | 0.0 |
| C[S@](=O)[C@@H](F)CC#N | 0.6 |

C10H15FO (±0.2 kcal/mol):

| isomer | enthalpy above the lowest of these (kcal/mol) |
| --- | --- |
| C=C[C@H](CC(C)=O)C[C@H](F)C=C | 0.0 |
| C=C[C@H](CC(C)=O)C[C@@H](F)C=C | 0.6 |

C8H11B2F3N2O5 (±0.3 kcal/mol):

| isomer | enthalpy above the lowest of these (kcal/mol) |
| --- | --- |
| OB(O)[C@H]1Cc2nc[nH]c2C[C@@]1(OC(F)(F)F)B(O)O | 0.0 |
| OB(O)[C@H]1Cc2nc[nH]c2C[C@]1(OC(F)(F)F)B(O)O | 1.5 |

C6H8O (±0.17 kcal/mol):

| isomer | enthalpy above the lowest of these (kcal/mol) |
| --- | --- |
| C=C(C)/C=C/C=O | 0.0 |
| C=C(C)/C=C\C=O | 5.7 |

C10H13NO2 (±0.6 kcal/mol):

| isomer | enthalpy above the lowest of these (kcal/mol) |
| --- | --- |
| Cc1ccc(CC(N)=O)cc1CO | 0.0 |
| CC(=O)[C@H](N)COc1ccccc1 | 23.9 |
| C/N=C(\COc1ccccc1)OC | 41.0 |
| CC(C)[C@H](c1ccccc1)[N+](=O)[O-] | 67.9 |
| CC#CCC(=O)O/N=C/C1CCC1 | 104.2 |

C15H31N2OPS (±0.3 kcal/mol):

| isomer | enthalpy above the lowest of these (kcal/mol) |
| --- | --- |
| C[C@H]1CO[C@H]2CC[C@@H](P(C)C)S[C@@]2(NN)[C@H]1C(C)(C)C | 0.0 |
| C[C@H]1CO[C@H]2CC[C@@H](P(C)C)S[C@@]2(NN)[C@@H]1C(C)(C)C | 3.5 |
| C[C@H]1CO[C@H]2CC[C@@H](P(C)C)S[C@]2(NN)[C@H]1C(C)(C)C | 5.2 |
| C[C@H]1CO[C@@H]2CC[C@H](P(C)C)S[C@@]2(NN)[C@H]1C(C)(C)C | 7.2 |

C12H24N3OP (±0.7 kcal/mol):

| isomer | enthalpy above the lowest of these (kcal/mol) |
| --- | --- |
| CC(=O)N[C@H]1[C@H]2CNCN[C@@H]2CC[C@H]1P(C)C | 0.0 |
| CP(C)[C@H](NN)C(C)(C)[C@@]1(C#N)CCCOC1 | 56.0 |